# Enthalpies of homolysis of C=CCC(Br)C=C, computed (gas phase, 298.15 K, from a machine-learned potential, ±0.4 kcal/mol)

| bond | radicals formed | enthalpy of homolysis (kcal/mol) |
| --- | --- | --- |
| C-H | [CH]=CC(Br)CC=C + hydrogen atom, [H] | 111.7 |
| C-H | [CH]=CCC(Br)C=C + hydrogen atom, [H] | 111.1 |
| C-H | C=[C]CC(Br)C=C + hydrogen atom, [H] | 108.4 |
| C-H | C=[C]C(Br)CC=C + hydrogen atom, [H] | 107.4 |
| C-C | C=CC[CH]Br + vinyl radical, [CH]=C | 100.0 |
| C-C | vinyl radical, [CH]=C + [CH2]C(Br)C=C | 98.2 |
| C-H | C=CC[C](Br)C=C + hydrogen atom, [H] | 85.4 |
| C-H | C=C[CH]C(Br)C=C + hydrogen atom, [H] | 85.1 |
| C-C | allyl radical, [CH2]C=C + C=C[CH]Br | 61.2 |
| C-Br | C=C[CH]CC=C + bromine atom, [Br] | 57.3 |